Geometry and vibrations, calculated (isolated molecules, Å, at the energy minimum):

O/N=C\c1cccc(NO)c1, C7H8N2O2:

19
O/N=C\c1cccc(NO)c1 C7H8N2O2
O -2.35 2.09 0.88
N -2.72 1.05 1.73
C -1.96 0.02 1.65
C -0.78 -0.29 0.84
C -0.23 -1.57 1.02
C 0.89 -1.97 0.30
C 1.48 -1.11 -0.61
C 0.94 0.16 -0.80
N 1.55 1.11 -1.65
O 2.27 0.49 -2.71
C -0.18 0.57 -0.09
H -3.01 2.75 1.08
H -2.28 -0.77 2.32
H -0.68 -2.24 1.73
H 1.30 -2.95 0.45
H 2.34 -1.41 -1.19
H 0.84 1.67 -2.11
H 3.16 0.85 -2.60
H -0.59 1.56 -0.24

Harmonic vibrations (cm^-1): 38, 75, 151, 166, 208, 268, 317, 355, 396, 442, 445, 483, 507, 593, 649, 703, 715, 773, 801, 859, 897, 906, 932, 935, 983, 991, 1013, 1064, 1114, 1186, 1188, 1267, 1334, 1352, 1360, 1387, 1399, 1454, 1503, 1534, 1640, 1652, 1692, 3166, 3183, 3200, 3230, 3243, 3524, 3827, 3841
Zero-point energy: 388.4 kJ/mol
Entropy at 298.15 K (vibrations below 60 cm^-1 counted as 60): 411.7 J/(mol K)
Rotational constants (GHz): 1.958, 0.708, 0.523

C#CC[C@H](N[SiH3])C(=O)O, C5H9NO2Si:

18
C#CC[C@H](N[SiH3])C(=O)O C5H9NO2Si
C 2.03 -1.05 -1.97
C 1.56 -0.08 -1.43
C 0.95 1.04 -0.72
C -0.40 0.62 -0.11
N -0.32 -0.57 0.72
Si -0.26 -0.43 2.45
C -1.44 0.47 -1.23
O -1.56 1.26 -2.12
O -2.24 -0.60 -1.09
H 2.45 -1.88 -2.48
H 0.78 1.87 -1.40
H 1.61 1.38 0.08
H -0.76 1.46 0.50
H 0.31 -1.25 0.31
H 0.92 0.32 2.94
H -1.47 0.30 2.86
H -0.24 -1.80 2.99
H -1.92 -1.06 -0.30

Harmonic vibrations (cm^-1): 43, 66, 77, 103, 116, 191, 253, 317, 348, 372, 466, 558, 584, 634, 649, 670, 692, 730, 755, 816, 828, 870, 935, 950, 977, 991, 996, 1049, 1149, 1219, 1254, 1257, 1335, 1360, 1415, 1443, 1474, 1842, 2175, 2229, 2268, 2282, 3044, 3064, 3120, 3460, 3514, 3594
Zero-point energy: 350.1 kJ/mol
Entropy at 298.15 K (vibrations below 60 cm^-1 counted as 60): 429.1 J/(mol K)
Rotational constants (GHz): 1.553, 1.066, 0.777

CN(C)C/N=C/Cc1ccccc1, C11H16N2:

29
CN(C)C/N=C/Cc1ccccc1 C11H16N2
C 1.85 -0.00 1.93
N 1.21 1.04 2.71
C 0.41 0.48 3.79
C 0.47 1.96 1.89
N -0.65 1.34 1.18
C -0.64 1.44 -0.08
C -1.69 0.81 -0.94
C -1.09 -0.30 -1.78
C -0.85 -0.13 -3.14
C -0.26 -1.15 -3.88
C 0.09 -2.34 -3.27
C -0.15 -2.52 -1.91
C -0.73 -1.50 -1.17
H 2.50 -0.59 2.57
H 1.13 -0.69 1.45
H 2.45 0.45 1.14
H -0.38 -0.19 3.42
H -0.05 1.28 4.36
H 1.06 -0.09 4.45
H 1.17 2.43 1.19
H 0.05 2.73 2.54
H 0.17 1.97 -0.61
H -2.48 0.42 -0.29
H -2.13 1.56 -1.60
H -1.13 0.80 -3.62
H -0.08 -1.00 -4.94
H 0.54 -3.14 -3.85
H 0.12 -3.45 -1.43
H -0.91 -1.63 -0.11

Harmonic vibrations (cm^-1): 15, 28, 52, 86, 102, 180, 227, 250, 252, 289, 315, 342, 395, 411, 424, 475, 546, 582, 604, 629, 712, 765, 809, 852, 860, 903, 927, 974, 989, 1006, 1018, 1024, 1042, 1050, 1073, 1083, 1092, 1114, 1121, 1172, 1190, 1198, 1207, 1224, 1234, 1309, 1327, 1334, 1360, 1363, 1381, 1401, 1441, 1467, 1479, 1487, 1488, 1493, 1500, 1510, 1525, 1532, 1633, 1652, 1720, 2971, 2982, 2986, 2990, 3049, 3072, 3078, 3082, 3113, 3116, 3120, 3172, 3173, 3187, 3196, 3208
Zero-point energy: 662.4 kJ/mol
Entropy at 298.15 K (vibrations below 60 cm^-1 counted as 60): 475.2 J/(mol K)
Rotational constants (GHz): 1.600, 0.383, 0.340